Calculated bond dissociation enthalpy by substituent (isolated molecules, 298.15 K, from a machine-learned potential, ±0.5 kcal/mol):

substituent: molecule, product, bond dissociation enthalpy (kcal/mol)
tert-butyl: C=CCc1cccc(C(C)(C)C)c1, C=CCc1[c]c(C(C)(C)C)ccc1 + [H], 111.3
dimethylphosphino: C=CCc1cccc(P(C)C)c1, C=CCc1[c]c(P(C)C)ccc1 + [H], 111.4
vinyl: C=CCc1cccc(C=C)c1, C=CCc1[c]c(C=C)ccc1 + [H], 112.2
methyl: C=CCc1cccc(C)c1, C=CCc1[c]c(C)ccc1 + [H], 112.6
chloromethyl: C=CCc1cccc(CCl)c1, C=CCc1[c]c(CCl)ccc1 + [H], 113.2
trifluoromethyl: C=CCc1cccc(C(F)(F)F)c1, C=CCc1[c]c(C(F)(F)F)ccc1 + [H], 114.2
phosphonooxy: C=CCc1cccc(OP(=O)(O)O)c1, C=CCc1[c]c(OP(=O)(O)O)ccc1 + [H], 114.4

methylthio: CC#CCC(SC)C(=O)O, CC#C[CH]C(SC)C(=O)O + [H], 88.2
dimethylamino: CC#CCC(C(=O)O)N(C)C, CC#C[CH]C(C(=O)O)N(C)C + [H], 88.9
H: CC#CCCC(=O)O, CC#C[CH]CC(=O)O + [H], 89.2
formyl: CC#CCC(C=O)C(=O)O, CC#C[CH]C(C=O)C(=O)O + [H], 89.4
4-(trifluoromethyl)phenyl: CC#CCC(C(=O)O)c1ccc(C(F)(F)F)cc1, CC#C[CH]C(C(=O)O)c1ccc(C(F)(F)F)cc1 + [H], 89.7
2-thienyl: CC#CCC(C(=O)O)c1cccs1, CC#C[CH]C(C(=O)O)c1cccs1 + [H], 89.9

4-methylphenyl: C#CNC(=O)Nc1ccc(C)cc1, C#C[N]C(=O)Nc1ccc(C)cc1 + [H], 91.0
fluoro: C#CNC(=O)NF, C#C[N]C(=O)NF + [H], 91.4
acetoxy: C#CNC(=O)NOC(C)=O, C#C[N]C(=O)NOC(C)=O + [H], 92.0
dimethylamino: C#CNC(=O)NN(C)C, C#C[N]C(=O)NN(C)C + [H], 92.1
H: C#CNC(N)=O, C#C[N]C(N)=O + [H], 92.7
trimethylsilyl: C#CNC(=O)N[Si](C)(C)C, C#C[N]C(=O)N[Si](C)(C)C + [H], 93.2